# Computed acidities (isolated molecules, 298.15 K, ±0.6 kcal/mol)

## CC(=O)OCC=Cc1cccc(C(C)C)c1

| ion formed | atom | deprotonation enthalpy (kcal/mol) |
| --- | --- | --- |
| [CH2-]C(=O)OCC=Cc1cccc(C(C)C)c1 | C | 366.1 |

## CC(=O)OCC=Cc1cccc(C(F)(F)F)c1

| ion formed | atom | deprotonation enthalpy (kcal/mol) |
| --- | --- | --- |
| [CH2-]C(=O)OCC=Cc1cccc(C(F)(F)F)c1 | C | 365.2 |

## CC(=O)OCC=Cc1cccc(C(N)=O)c1

| ion formed | atom | deprotonation enthalpy (kcal/mol) |
| --- | --- | --- |
| CC(=O)OCC=Cc1cccc(C([NH-])=O)c1 | N | 351.9 |
| [CH2-]C(=O)OCC=Cc1cccc(C(N)=O)c1 | C | 353.8 |

## CC(=O)OCC=Cc1cccc(CN)c1

| ion formed | atom | deprotonation enthalpy (kcal/mol) |
| --- | --- | --- |
| [CH2-]C(=O)OCC=Cc1cccc(CN)c1 | C | 364.7 |
| CC(=O)OCC=Cc1cccc(C[NH-])c1 | N | 382.0 |

## CC(=O)OCC=Cc1cccc(CO)c1

| ion formed | atom | deprotonation enthalpy (kcal/mol) |
| --- | --- | --- |
| [CH2-]C(=O)OCC=Cc1cccc(CO)c1 | C | 357.2 |
| CC(=O)OCC=Cc1cccc(C[O-])c1 | O | 361.0 |

## CC(=O)OCC=Cc1cccc(Cl)c1

| ion formed | atom | deprotonation enthalpy (kcal/mol) |
| --- | --- | --- |
| [CH2-]C(=O)OCC=Cc1cccc(Cl)c1 | C | 366.3 |